Computed positions (bohr), a relaxed molecule. Atoms in the order of the SMILES, hydrogens last

23
C8H13NO
C 4.512 4.575 -1.837
C 4.221 2.913 -3.722
C 2.453 0.791 -3.730
C 2.315 -0.767 -5.718
C 0.831 0.463 -1.432
O -0.731 -1.682 -1.712
C -2.296 -2.173 0.256
C -2.567 -0.862 2.394
C -4.392 -1.676 4.390
N -3.049 -2.113 6.771
H 5.867 6.093 -1.985
H 3.422 4.474 -0.113
H 5.367 3.109 -5.407
H 1.020 -2.339 -5.748
H 3.520 -0.465 -7.342
H 2.021 0.241 0.246
H -0.338 2.147 -1.147
H -3.399 -3.854 -0.115
H -1.455 0.805 2.792
H -5.764 -0.175 4.734
H -5.451 -3.322 3.712
H -4.277 -2.608 8.150
H -1.827 -3.567 6.560

Bonds of each atom but hydrogen, with their lengths:
C1: C2 2.530, H11 2.040, H12 2.042
C2: C1 2.530, C3 2.762, H13 2.047
C3: C2 2.762, C4 2.530, C5 2.832
C4: C3 2.530, H14 2.037, H15 2.045
C5: C3 2.832, O6 2.668, H16 2.069, H17 2.070
O6: C5 2.668, C7 2.562
C7: O6 2.562, C8 2.523, H18 2.045
C8: C7 2.523, C9 2.824, H19 2.043
C9: C8 2.824, N10 2.768, H20 2.062, H21 2.071
N10: C9 2.768, H22 1.912, H23 1.911

Double bonds: C1=C2, C3=C4, C7=C8

SMILES: C=CC(=C)CO/C=C/CN